Deprotonation enthalpies (calculated, gas phase, 298.15 K, ±0.5 kcal/mol):

N#CC(N)(C=O)CB(O)O:

ion formed: atom; deprotonation enthalpy (kcal/mol)
N#CC(N)(C=O)CB([O-])O: O; 344.7

N#CC(N)(C=O)CC1CO1:

N#CC([NH-])(C=O)CC1CO1: N; 357.8

N#CC(N)(C=O)CCF:

N#CC([NH-])(C=O)CCF: N; 358.1